Conformers of ONc1nnc(S)nc1Cl, computed (gas phase, atoms numbered as in the SMILES, hydrogens last, ±0.4 kJ/mol):

conformer  shape                                                                                 energy above the lowest (kJ/mol)
1          H11-O1-N2-C3 9°; O1-N2-C3-N4 -15°; N5-C6-S7-H13 -1°; hydrogen bond O1-H···N4 1.94 Å   0.00
2          H11-O1-N2-C3 118°; O1-N2-C3-N4 121°; N5-C6-S7-H13 0°                                  1.84
3          H11-O1-N2-C3 9°; O1-N2-C3-N4 -14°; N5-C6-S7-H13 179°; hydrogen bond O1-H···N4 1.94 Å  2.18
4          H11-O1-N2-C3 118°; O1-N2-C3-N4 121°; N5-C6-S7-H13 180°                                3.84